## Bonds broken and formed (computed, isolated molecules, 298.15 K, bond dissociation enthalpies in kcal/mol, machine-learned potential, ±0.5 kcal/mol)

CS(=O)(=O)C1C=CC1 + OO (hydrogen peroxide) -> CS(=O)(=O)C1CC=C1O + O (water): ΔH -72.4 kcal/mol
  broken: C-H in CS(=O)(=O)C1C=CC1 113.1, O-O in OO (hydrogen peroxide) 50.1
  formed: C-O in CS(=O)(=O)C1CC=C1O 117.0, H-O in O (water) 118.6